# Deprotonation enthalpies of CSCC(=O)OCO (calculated, isolated molecules, 298.15 K, machine-learned potential, ±0.02 eV)

ion formed	atom	deprotonation enthalpy (eV)
CS[CH-]C(=O)OCO	C	15.244